Conformers (computed, gas phase, atoms numbered as in the SMILES, hydrogens last, ±0.004 eV)

FC(F)(F)O/C=C\C=C\S

conformer,shape,relative energy (eV)
1,F1-C2-O5-C6 180°; C2-O5-C6-C7 179°; C6-C7-C8-C9 -180°; C8-C9-S10-H15 0°,0.000
2,F1-C2-O5-C6 -180°; C2-O5-C6-C7 -180°; C6-C7-C8-C9 180°; C8-C9-S10-H15 -180°,0.018
3,F1-C2-O5-C6 -179°; C2-O5-C6-C7 176°; C6-C7-C8-C9 2°; C8-C9-S10-H15 2°,0.101
4,F1-C2-O5-C6 179°; C2-O5-C6-C7 178°; C6-C7-C8-C9 -1°; C8-C9-S10-H15 -177°,0.108
5,F1-C2-O5-C6 -180°; C2-O5-C6-C7 0°; C6-C7-C8-C9 -179°; C8-C9-S10-H15 0°,0.227

C=CCC=C=Cc1ccc(N)cc1

conformer,shape,relative energy (eV)
1,C1-C2-C3-C4 115°; C2-C3-C4-C5 113°; C5-C6-C7-C8 -3°; C9-C10-N11-H23 157°,0.000
2,C1-C2-C3-C4 117°; C2-C3-C4-C5 116°; C5-C6-C7-C8 177°; C9-C10-N11-H23 -26°,0.003
3,C1-C2-C3-C4 -124°; C2-C3-C4-C5 6°; C5-C6-C7-C8 -1°; C9-C10-N11-H23 -27°,0.004
4,C1-C2-C3-C4 -10°; C2-C3-C4-C5 115°; C5-C6-C7-C8 -1°; C9-C10-N11-H23 157°,0.008